**Calculated conformers (isolated molecules, atoms numbered as in the SMILES, hydrogens last, from a machine-learned potential, ±0.1 kcal/mol)**

CS(=O)(=O)/C=C\C=N\c1cccs1

conformer: shape, ΔE (kcal/mol)
1: C1-S2-C5-C6 115°; C5-C6-C7-N8 -180°; C7-N8-C9-C10 179°, 0.00
2: C1-S2-C5-C6 -105°; C5-C6-C7-N8 -180°; C7-N8-C9-C10 -14°, 1.40
3: C1-S2-C5-C6 177°; C5-C6-C7-N8 177°; C7-N8-C9-C10 23°, 3.12
4: C1-S2-C5-C6 85°; C5-C6-C7-N8 -40°; C7-N8-C9-C10 7°, 6.24

CS(=O)(=O)/N=C/C=C/C#N

1: C1-S2-N5-C6 -133°; N5-C6-C7-C8 179°, 0.00
2: C1-S2-N5-C6 179°; N5-C6-C7-C8 -179°, 1.01
3: C1-S2-N5-C6 -179°; N5-C6-C7-C8 0°, 3.01

CS(=O)(=O)/N=C/C=C\C#N

1: C1-S2-N5-C6 -179°; N5-C6-C7-C8 180°, 0.00
2: C1-S2-N5-C6 -132°; N5-C6-C7-C8 -29°, 1.61

CS(=O)(=O)/N=C\C=C\C#N

1: C1-S2-N5-C6 179°; N5-C6-C7-C8 180°, 0.00
2: C1-S2-N5-C6 167°; N5-C6-C7-C8 36°, 3.47

CS(=O)(=O)/N=C\C=C\CF

1: C1-S2-N5-C6 180°; N5-C6-C7-C8 -179°; C7-C8-C9-F10 1°, 0.00
2: C1-S2-N5-C6 179°; N5-C6-C7-C8 -177°; C7-C8-C9-F10 133°, 0.11
3: C1-S2-N5-C6 166°; N5-C6-C7-C8 31°; C7-C8-C9-F10 0°, 2.84
4: C1-S2-N5-C6 163°; N5-C6-C7-C8 38°; C7-C8-C9-F10 -126°, 4.47

CS(=O)(=O)/N=C/C=C/[N+](=O)[O-]

1: C1-S2-N5-C6 -180°; N5-C6-C7-C8 180°; C7-C8-N9-O10 -180°, 0.00
2: C1-S2-N5-C6 178°; N5-C6-C7-C8 3°; C7-C8-N9-O10 0°, 2.01